Calculated torsional energies (gas phase, the rest relaxed at each angle, atoms numbered as in the SMILES, hydrogens last, ±0.1 kcal/mol):

C/N=C(/Cl)CCl:

N2-C3-C5-Cl6 angle (degrees),energy (kcal/mol)
-150,2.1
-120,0.5
-90,0.0
-60,0.5
-30,2.4
0,2.8
30,2.4
60,0.5
90,0.0
120,0.5
150,2.1
180,2.7

C1=C[C@@H](C2CCC2)CO1:

C2-C3-C4-C5 angle (degrees),energy (kcal/mol)
-150,4.4
-120,5.6
-90,1.0
-60,0.7
-30,4.4
0,4.7
30,1.5
60,0.8
90,5.3
120,6.5
150,2.3
180,1.1

CC(=O)Oc1cc(=O)cco1:

C1-C2-O4-C5 angle (degrees),energy (kcal/mol)
-150,1.5
-120,5.4
-90,7.5
-60,6.1
-30,4.4
0,4.0
30,4.4
60,6.1
90,7.5
120,5.4
150,1.5
180,0.0